Distorted molecules, calculated positions (Å) and forces (eV/Å, ±0.009). Atoms in the order of the SMILES, hydrogens last

## O=[N+]([O-])N/C=C/c1ccccc1

Energy above the relaxed shape: 1.72 eV

atom  x (Å)  y (Å)  z (Å)  Fx (eV/Å)  Fy (eV/Å)  Fz (eV/Å)
O1    0.00   1.63   4.02   -1.43      0.29       -0.66
N2    0.91   0.86   3.97   2.84       -0.13      1.00
O3    1.63   0.54   4.91   -0.47      -0.38      0.11
N4    1.45   0.45   2.76   -2.63      1.12       -2.11
C5    0.60   0.38   1.62   -2.21      4.50       3.68
C6    0.79   -0.27  0.53   2.79       -3.87      -3.17
C7    0.00   -0.27  -0.76  0.28       1.44       5.84
C8    0.46   -1.01  -1.74  1.61       -2.69      -5.39
C9    -0.21  -1.09  -3.00  -3.12      3.66       5.19
C10   -1.44  -0.38  -3.08  1.16       0.57       1.32
C11   -1.94  0.43   -1.98  5.67       -3.91      0.75
C12   -1.20  0.40   -0.75  -1.36      -0.26      -4.82
H13   2.10   -0.25  2.86   1.77       -1.81      0.86
H14   -0.21  1.18   1.79   1.12       -1.53      -0.64
H15   1.71   -1.03  0.53   -1.92      1.67       -0.13
H16   1.41   -1.56  -1.72  -0.33      0.33       0.57
H17   0.10   -1.64  -3.76  1.52       -2.33      -3.17
H18   -1.92  -0.41  -4.03  -0.76      0.16       -0.44
H19   -2.80  0.90   -2.01  -3.99      2.22       -0.45
H20   -1.54  0.95   0.05   -0.55      0.95       1.65

Bond to hydrogen, length, relaxed length, force on H away from its neighbour:
N4–H13 0.96 1.01 2.61
C5–H14 1.15 1.08 -1.95
C6–H15 1.19 1.09 -2.54
C8–H16 1.10 1.08 -0.44
C9–H17 0.99 1.08 4.21
C10–H18 1.06 1.08 0.73
C11–H19 0.98 1.07 4.58
C12–H20 1.03 1.09 1.97

## C=CC/C=C\OCCc1ccccc1

Energy above the relaxed shape: 0.34 eV

atom  x (Å)  y (Å)  z (Å)  Fx (eV/Å)  Fy (eV/Å)  Fz (eV/Å)
C1    -3.50  -1.36  -2.30  -0.01      -0.01      -0.02
C2    -2.46  -1.10  -1.51  0.02       0.04       0.03
C3    -2.53  -0.25  -0.28  -0.02      -0.05      0.03
C4    -2.19  -1.03  0.96   -0.31      -0.50      -0.11
C5    -1.31  -0.63  1.89   -1.98      -4.25      0.48
O6    -0.73  0.47   1.82   3.72       5.69       0.08
C7    0.55   0.63   2.53   -0.75      -0.74      -0.15
C8    1.65   -0.17  1.84   -0.11      -0.01      -0.05
C9    1.92   0.32   0.45   0.01       0.02       -0.08
C10   2.85   1.33   0.21   0.00       0.00       0.02
C11   3.06   1.80   -1.08  0.01       0.01       0.02
C12   2.35   1.28   -2.15  -0.02      -0.03      0.01
C13   1.41   0.27   -1.92  0.01       0.02       -0.03
C14   1.21   -0.21  -0.63  -0.01      -0.03      0.04
H15   -4.48  -0.94  -2.10  -0.01      0.00       0.00
H16   -3.40  -1.99  -3.17  0.00       -0.01      0.00
H17   -1.50  -1.54  -1.74  0.00       -0.01      0.00
H18   -3.53  0.17   -0.19  -0.01      0.03       -0.03
H19   -1.83  0.59   -0.36  0.02       0.03       -0.02
H20   -2.69  -1.97  1.13   -0.03      0.02       -0.02
H21   -1.09  -1.23  2.77   -0.14      -0.33      0.04
H22   0.81   1.68   2.58   -0.40      -0.01      -0.24
H23   0.40   0.26   3.55   0.02       0.03       -0.03
H24   1.37   -1.22  1.82   0.00       0.03       0.02
H25   2.56   -0.09  2.45   -0.01      0.02       0.02
H26   3.42   1.74   1.03   0.01       0.01       -0.01
H27   3.79   2.58   -1.25  0.00       0.00       0.00
H28   2.51   1.64   -3.15  0.00       0.01       -0.02
H29   0.85   -0.15  -2.74  0.01       0.00       0.02
H30   0.48   -0.99  -0.45  -0.01      0.00       0.00

Bond to hydrogen, length, relaxed length, force on H away from its neighbour:
C1–H15 1.08 1.08 0.01
C1–H16 1.08 1.08 0.01
C2–H17 1.08 1.08 0.00
C3–H18 1.09 1.09 0.02
C3–H19 1.10 1.10 0.04
C4–H20 1.08 1.08 -0.01
C5–H21 1.09 1.09 0.19
C7–H22 1.08 1.08 -0.12
C7–H23 1.10 1.10 -0.04
C8–H24 1.09 1.09 -0.03
C8–H25 1.10 1.10 0.00
C10–H26 1.08 1.08 0.00
C11–H27 1.08 1.08 0.00
C12–H28 1.07 1.07 0.02
C13–H29 1.08 1.08 -0.02
C14–H30 1.08 1.08 0.01

## COC/N=C\C=C\SC

Energy above the relaxed shape: 0.40 eV

atom  x (Å)  y (Å)  z (Å)  Fx (eV/Å)  Fy (eV/Å)  Fz (eV/Å)
C1    0.26   3.81   1.77   2.38       0.76       1.20
O2    0.19   2.62   2.48   -0.20      -0.73      0.18
C3    0.35   1.53   1.65   -0.06      -1.95      0.64
N4    -0.72  1.39   0.70   -0.25      2.58       1.62
C5    -0.85  0.40   -0.02  -0.25      -2.65      -2.19
C6    0.03   -0.77  -0.12  2.30       1.73       2.60
C7    -0.14  -1.74  -0.98  -2.01      -0.50      -1.56
S8    0.83   -3.12  -1.16  0.91       -0.69      0.21
C9    -0.07  -4.00  -2.42  0.84       -0.58      -1.45
H10   0.22   4.60   2.53   -0.11      0.09       -0.18
H11   -0.49  3.93   1.07   -1.63      0.13       -1.37
H12   1.25   3.89   1.27   -0.45      0.00       0.13
H13   1.29   1.57   1.10   0.37       0.24       -0.08
H14   0.38   0.60   2.31   -0.02      1.12       -0.54
H15   -1.69  0.36   -0.73  0.07       0.17       0.25
H16   0.96   -0.77  0.54   -1.36      -0.11      -0.84
H17   -1.04  -1.69  -1.63  0.54       -0.15      0.25
H18   -1.05  -4.28  -2.08  -0.45      0.12       -0.01
H19   0.48   -4.94  -2.66  -0.28      0.79       0.41
H20   -0.07  -3.41  -3.37  -0.34      -0.38      0.74

Bond to hydrogen, length, relaxed length, force on H away from its neighbour:
C1–H10 1.10 1.09 -0.06
C1–H11 1.03 1.09 2.13
C1–H12 1.11 1.09 -0.46
C3–H13 1.09 1.10 0.37
C3–H14 1.14 1.08 -1.23
C5–H15 1.10 1.09 -0.22
C6–H16 1.14 1.09 -1.60
C7–H17 1.11 1.09 -0.59
C9–H18 1.07 1.08 0.38
C9–H19 1.12 1.09 -0.89
C9–H20 1.12 1.09 -0.83

## CC[C@@H](C)B(O)O

Energy above the relaxed shape: 0.93 eV

atom  x (Å)  y (Å)  z (Å)  Fx (eV/Å)  Fy (eV/Å)  Fz (eV/Å)
C1    0.59   -2.02  0.34   0.06       -0.10      0.10
C2    -0.03  -0.76  0.92   0.49       -0.81      -0.25
C3    -0.51  0.22   -0.16  0.82       -1.46      0.53
C4    -1.16  1.27   0.63   -2.44      4.44       -5.16
B5    0.66   0.78   -1.08  0.05       0.23       0.00
O6    0.46   1.16   -2.37  0.00       -0.10      0.06
O7    1.93   0.99   -0.62  -0.06      -0.03      0.00
H8    -0.14  -2.56  -0.27  -0.01      0.00       0.00
H9    0.92   -2.70  1.13   0.01       -0.04      -0.01
H10   1.45   -1.80  -0.28  0.00       0.00       0.01
H11   0.68   -0.26  1.58   -0.02      0.00       -0.04
H12   -0.88  -1.02  1.56   0.02       0.01       -0.05
H13   -1.23  -0.31  -0.80  -0.10      0.16       0.12
H14   -1.63  2.10   -0.27  1.06       -1.88      2.23
H15   -2.08  1.07   1.09   -1.00      -0.85      1.22
H16   -0.57  1.98   1.13   1.13       0.41       1.24
H17   -0.43  0.99   -2.67  -0.02      0.03       0.00
H18   2.04   0.71   0.29   0.01       0.00       0.00

Bond to hydrogen, length, relaxed length, force on H away from its neighbour:
C1–H8 1.09 1.09 0.01
C1–H9 1.09 1.09 0.02
C1–H10 1.08 1.08 -0.01
C2–H11 1.09 1.09 -0.04
C2–H12 1.10 1.10 -0.05
C3–H13 1.10 1.10 -0.08
C4–H14 1.31 1.09 -3.10
C4–H15 1.05 1.09 1.58
C4–H16 1.05 1.09 1.50
O6–H17 0.95 0.95 0.01
O7–H18 0.96 0.96 0.00